Calculated electron affinities of radicals (gas phase, 298.15 K, from a machine-learned potential, ±0.02 eV)

radical,anion,electron affinity (eV)
[CH2]S(=O)(=O)CN(C=O)CO,[CH2-]S(=O)(=O)CN(C=O)CO,2.752
CS(=O)(=O)[CH]N(C=O)CO,CS(=O)(=O)[CH-]N(C=O)CO,2.521
CS(=O)(=O)CN(C=O)C[O],CS(=O)(=O)CN(C=O)C[O-],3.229